**Isomers (calculated, isolated molecules, 298.15 K)**

C8H10N2O3Si (±1 kJ/mol):

| isomer | relative enthalpy (kJ/mol) |
| --- | --- |
| O=[N+]([O-])c1ccc(/C(C[SiH3])=N\O)cc1 | 14.9 |
| O=[N+]([O-])c1ccc(/C(C[SiH3])=N/O)cc1 | 0.0 |

C11H21N3O (±3 kJ/mol):

| isomer | relative enthalpy (kJ/mol) |
| --- | --- |
| O[C@@H]1CC[C@H](/N=N/[C@@H]2CCCNCC2)C1 | 186.3 |
| CN(C)[C@@H]1C[C@H](C#N)CC[C@H]1COCN | 117.8 |
| C1CC[C@@]23NCNC[C@@H]2NCOC[C@@H]3C1 | 109.8 |
| CC(=O)N[C@@]1(C)C[C@@H]2N[C@@H](N(C)C)C[C@@H]21 | 98.8 |
| O=C(N[C@@H]1CCCNC1)N1CCCCC1 | 0.0 |

C13H23N3OS (±1.2 kJ/mol):

| isomer | relative enthalpy (kJ/mol) |
| --- | --- |
| O=C(N[C@@H]1C[C@@H]2CCC[C@@H]2CN1)[C@@H]1NCC[C@H]1S | 16.3 |
| O=C(N[C@@H]1C[C@@H]2CCC[C@H]2CN1)[C@@H]1NCC[C@@H]1S | 10.5 |
| O=C(N[C@@H]1C[C@@H]2CCC[C@H]2CN1)[C@@H]1NCC[C@H]1S | 1.3 |
| O=C(N[C@@H]1C[C@@H]2CCC[C@@H]2CN1)[C@H]1NCC[C@@H]1S | 0.0 |

C14H21N3O2 (±3 kJ/mol):

| isomer | relative enthalpy (kJ/mol) |
| --- | --- |
| C#C[C@@]1(C(=O)O)CN[C@@H](C#N)C[C@@H](N)[C@H]1CC(C)C | 147.7 |
| COCC(COC)c1cccc2nn(C(C)C)nc12 | 137.7 |
| O=C(Nc1cnco1)[C@@H]1NC[C@H]2CCCCCC[C@H]21 | 0.0 |

C6H9ClS (±0.8 kJ/mol):

| isomer | relative enthalpy (kJ/mol) |
| --- | --- |
| C=C(/C=C\SC)CCl | 7.3 |
| C=C(/C=C/SC)CCl | 0.0 |

C7H9F4N (±0.9 kJ/mol):

| isomer | relative enthalpy (kJ/mol) |
| --- | --- |
| C=C[C@@H](N/C=C\CF)C(F)(F)F | 1.3 |
| C=C[C@@H](N/C=C/CF)C(F)(F)F | 0.0 |